**Enthalpies of isomers of C11H12O4, calculated (isolated molecules, 298.15 K, from a machine-learned potential, ±0.011 eV)**

{"isomer": "C=C(CO/C=C\\c1ccco1)CC(=O)O", "enthalpy_above_the_lowest_of_these_ev": 0.000}
{"isomer": "C=C(CO/C=C/c1ccco1)CC(=O)O", "enthalpy_above_the_lowest_of_these_ev": 0.033}